**Reaction enthalpies from bond strengths (computed, isolated molecules, 298.15 K, bond dissociation enthalpies in kJ/mol, ±2 kJ/mol)**

C=C(N)C1CCCCN1 + N -> NC1CCCCN1 + C=CN: ΔH 39.6 kJ/mol
  broken: C-C in C=C(N)C1CCCCN1 386.6, N-H in N 448.6
  formed: C-N in NC1CCCCN1 347.5, C-H in C=CN 448.1

C=CC(C)c1cccs1 + S -> CC(C=CS)c1cccs1 + [H][H]: ΔH 47.0 kJ/mol
  broken: C-H in C=CC(C)c1cccs1 463.9, S-H in S 380.5
  formed: C-S in CC(C=CS)c1cccs1 362.0, H-H in [H][H] 435.4

C=CC(O)c1nncs1 + F -> Fc1nncs1 + C=CCO: ΔH 87.6 kJ/mol
  broken: C-C in C=CC(O)c1nncs1 364.0, F-H in F 570.3
  formed: C-F in Fc1nncs1 513.9, C-H in C=CCO 332.8

C=CC(O)c1nnns1 + [H][H] -> C=C + OCc1nnns1: ΔH -19.3 kJ/mol
  broken: C-C in C=CC(O)c1nnns1 341.5, H-H in [H][H] 435.4
  formed: C-H in C=C 462.1, C-H in OCc1nnns1 334.1